# Reaction thermochemistry (computed, isolated molecules, 298.15 K, ±0.5 to 1.3 kcal/mol)

reaction	reaction enthalpy (kcal/mol)	Gibbs energy of reaction (kcal/mol)
C#Cc1ccc2nc(N)[nH]c2c1 + nitric acid, O[N+](=O)[O-] -> C#Cc1ccc2nc(N)[nH]c2c1[N+](=O)[O-] + water, O	-29.2	-27.4
C#Cc1ccc2nc(N)[nH]c2c1 + methane, C -> acetylene, C#C + Cc1ccc2nc(N)[nH]c2c1	9.1	8.4
C#Cc1ccc2nc(N)[nH]c2c1 + hydrogen, [H][H] -> C=Cc1ccc2nc(N)[nH]c2c1	-40.4	-31.7
C#Cc1ccc2nc(N)[nH]c2c1 + nitric acid, O[N+](=O)[O-] -> C#Cc1cc2[nH]c(N)nc2cc1[N+](=O)[O-] + water, O	-26.1	-24.7
CC(C)CNC(=O)CCN + chlorine, ClCl -> CC(C)C(Cl)NC(=O)CCN + hydrogen chloride, Cl	-32.4	-31.5
CC(C)CNC(=O)CCN + water, O -> CC(C)CN + NCCC(=O)O	7.7	6.0
CC(C)CNC(=O)CCN + chlorine, ClCl -> CC(C)CNC(=O)CC(N)Cl + hydrogen chloride, Cl	-34.5	-33.8
CC(C)CNC(=O)CCN + methane, C -> ethane, CC + CCCNC(=O)CCN	4.8	3.7
C=CCOC=CC(C)=O + chlorine, ClCl -> C=CCOC=CC(=O)CCl + hydrogen chloride, Cl	-25.5	-24.9
C=CCOC=CC(C)=O + 1,3-butadiene, C=CC=C -> CC(=O)C=COCC1CC=CCC1	-41.4	-26.3
C=CCOC=CC(C)=O + bromine, BrBr -> CC(=O)C=COCC(Br)CBr	-28.4	-16.3
C=CCOC=CC(C)=O + hydrogen bromide, Br -> C=CCOCC(Br)C(C)=O	-7.7	2.6
CC(=O)Oc1ncc(N)cn1 + methane, C -> ethane, CC + Nc1cnc(OC=O)nc1	10.5	10.3
CC(=O)Oc1ncc(N)cn1 + water, O -> acetic acid, CC(=O)O + Nc1cnc(O)nc1	-6.0	-7.0
CC(=O)Oc1ncc(N)cn1 + chlorine, ClCl -> CC(=O)Oc1ncc(N)c(Cl)n1 + hydrogen chloride, Cl	-31.8	-30.9
CC(=O)Oc1ncc(N)cn1 + nitric acid, O[N+](=O)[O-] -> CC(=O)Oc1ncc(N)c([N+](=O)[O-])n1 + water, O	-28.4	-26.5
C#CCCC(=O)C=CC(F)F + 1,3-butadiene, C=CC=C -> C#CCCC(=O)C1CC=CCC1C(F)F	-41.2	-25.3
C#CCCC(=O)C=CC(F)F + hydrogen bromide, Br -> C#CCCC(=O)CC(Br)C(F)F	-16.2	-4.8
C#CCCC(=O)C=CC(F)F + methane, C -> propyne, C#CC + CCC(=O)C=CC(F)F	2.0	0.8
C#CCCC(=O)C=CC(F)F + water, O -> C#CCCC(O)(O)C=CC(F)F	-5.3	7.5
CSN1CCC(C(=O)O)CC1=O + chlorine, ClCl -> CSN1C(=O)CC(C(=O)O)CC1Cl + hydrogen chloride, Cl	-32.9	-31.8
CSN1CCC(C(=O)O)CC1=O + methylamine, CN -> CNC(=O)C1CCN(SC)C(=O)C1 + water, O	-7.8	-6.6
CSN1CCC(C(=O)O)CC1=O + chlorine, ClCl -> CSN1CC(Cl)C(C(=O)O)CC1=O + hydrogen chloride, Cl	-29.0	-28.3
CSN1CCC(C(=O)O)CC1=O -> CSN1CCCCC1=O + carbon dioxide, O=C=O	-6.5	-17.2
COc1[nH]ncc1C(N)=O + chlorine, ClCl -> COc1[nH]nc(Cl)c1C(N)=O + hydrogen chloride, Cl	-28.1	-27.6
COc1[nH]ncc1C(N)=O + nitric acid, O[N+](=O)[O-] -> COc1[nH]nc([N+](=O)[O-])c1C(N)=O + water, O	-25.1	-23.2
COc1[nH]ncc1C(N)=O + chlorine, ClCl -> NC(=O)c1cn[nH]c1OCCl + hydrogen chloride, Cl	-31.1	-30.1
COC(=O)c1cc2ccc(Br)cc2o1 + hydrogen chloride, Cl -> COC(=O)c1cc2ccc(Cl)cc2o1 + hydrogen bromide, Br	1.1	1.1
COC(=O)c1cc2ccc(Br)cc2o1 + chlorine, ClCl -> COC(=O)c1oc2cc(Br)ccc2c1Cl + hydrogen chloride, Cl	-24.7	-24.2
COC(=O)c1cc2ccc(Br)cc2o1 + nitric acid, O[N+](=O)[O-] -> COC(=O)c1cc2cc([N+](=O)[O-])c(Br)cc2o1 + water, O	-22.6	-21.1
COC(=O)c1cc2ccc(Br)cc2o1 + nitric acid, O[N+](=O)[O-] -> COC(=O)c1cc2ccc(Br)c([N+](=O)[O-])c2o1 + water, O	-19.3	-18.0
NCNC(=O)CCl + chlorine, ClCl -> NC(Cl)NC(=O)CCl + hydrogen chloride, Cl	-29.7	-29.3
NCNC(=O)CCl + methane, C -> chloroethane, CCCl + NCNC=O	7.2	5.2
NCNC(=O)CCl + chlorine, ClCl -> NCNC(=O)C(Cl)Cl + hydrogen chloride, Cl	-23.4	-22.9
CC1CC(Cc2cscc2NC(=O)C2CCC(CCO)CC2)S1 + chlorine, ClCl -> CC1CC(Cc2cscc2NC(=O)C2CCC(CCO)C(Cl)C2)S1 + hydrogen chloride, Cl	-29.6	-29.7
CC1CC(Cc2cscc2NC(=O)C2CCC(CCO)CC2)S1 -> C=CC1CCC(C(=O)Nc2cscc2CC2CC(C)S2)CC1 + water, O	10.4	-1.2
CC1CC(Cc2cscc2NC(=O)C2CCC(CCO)CC2)S1 -> CC1CC(Cc2cscc2NC(=O)C2CCC(CC=O)CC2)S1 + hydrogen, [H][H]	20.0	10.5
CC1CC(Cc2cscc2NC(=O)C2CCC(CCO)CC2)S1 + nitric acid, O[N+](=O)[O-] -> CC1CC(Cc2csc([N+](=O)[O-])c2NC(=O)C2CCC(CCO)CC2)S1 + water, O	-26.1	-24.6